# Calculated heats of reaction (isolated molecules, 298.15 K, ±0.5 kcal/mol)

{"reaction": "CCC(C)B(O)O + chlorine, ClCl → CCC(C)(Cl)B(O)O + hydrogen chloride, Cl", "delta_h_kcal_per_mol": -35.4}
{"reaction": "CCC(C)B(O)O + methane, C → CCB(O)O + propane, CCC", "delta_h_kcal_per_mol": 1.7}